## Geometry (calculated, gas phase, Å, at the energy minimum)

### COc1cccc(/C=C/CS(C)(=O)=O)c1, C11H14O3S

29
COc1cccc(/C=C/CS(C)(=O)=O)c1 C11H14O3S
C -1.2071 -0.2501 -0.9432
C -2.1416 1.7218 0.0901
C 1.5482 -0.3890 2.5970
H 4.5157 0.7521 0.6465
H -2.1310 2.4600 0.8805
O 4.0910 -0.5898 3.1397
O 3.2262 -1.7060 1.0938
C -3.1072 1.7824 -0.9138
H -0.4526 -1.0211 -0.9627
H 3.4939 1.7321 1.7339
H -1.3820 -2.7320 -2.1369
H -0.2946 -1.7090 -3.1087
C -1.1958 0.7011 0.0887
H 1.4350 -1.2354 3.2776
C -3.1294 0.8394 -1.9237
C -0.2104 0.6448 1.1743
H 0.4807 -1.3357 0.9358
H -0.1279 1.5442 1.7773
S 3.2199 -0.5945 2.0014
H 1.5223 0.5329 3.1766
H -3.8459 2.5711 -0.9037
C -1.3103 -2.0985 -3.0226
C 0.5511 -0.4092 1.4908
C 3.5206 0.8742 1.0678
H -3.8672 0.8686 -2.7120
H 2.7790 0.9558 0.2784
O -2.2593 -1.0494 -2.9782
C -2.1702 -0.1798 -1.9397
H -1.5507 -2.6809 -3.9051

Rotational constants (GHz): 1.071, 0.227, 0.198

### COc1cccc(/C=C\CS(C)(=O)=O)c1, C11H14O3S

29
COc1cccc(/C=C\CS(C)(=O)=O)c1 C11H14O3S
C 3.6581 0.1265 -0.7888
H 0.1856 0.1393 0.8993
C -1.5703 -0.0747 -1.2667
O 1.9676 1.9550 1.8242
C -0.9059 -1.4073 -1.3689
H -4.3545 -1.0864 -1.0503
H -4.5644 -1.0872 0.7214
C 2.6783 -0.7679 -1.2106
H 0.7324 -2.6723 -1.3360
H 0.4576 1.0298 2.9156
O -1.9720 -0.1304 1.3353
C 1.4120 -0.7348 -0.6289
H -3.3380 -2.1531 -0.0156
C -3.8527 -1.2000 -0.0931
C 1.1458 0.1690 0.4079
S -2.6896 0.1119 0.1145
H -1.5171 -2.2154 -1.7519
H -0.8570 0.7387 -1.1294
H -2.1772 0.1391 -2.1471
C 3.3946 1.0380 0.2202
H 0.7535 2.7605 3.2049
H 4.6358 0.1099 -1.2494
C 0.3839 -1.6697 -1.1147
C 2.1368 1.0525 0.8269
H -0.0925 2.2316 1.7321
C 0.6929 1.9862 2.4479
H 2.8897 -1.4787 -1.9978
O -3.3797 1.3561 -0.0646
H 4.1461 1.7340 0.5635

Rotational constants (GHz): 0.905, 0.352, 0.273

### COc1cccc(/C=C/C[N+](=O)[O-])c1, C10H11NO3

25
COc1cccc(/C=C/C[N+](=O)[O-])c1 C10H11NO3
C -1.1479 2.1424 2.5330
H -0.9027 -0.5910 -0.5800
O -1.6078 1.2276 4.6334
N -1.9941 1.3383 3.4823
H -1.9066 -2.8132 -3.1629
H 2.3799 -1.8247 -3.0261
O -3.0174 0.8531 3.0263
C -0.7598 1.3093 1.3610
C 2.0163 -1.2405 -2.1933
H -1.7810 2.9808 2.2473
C 0.6501 -1.2812 -1.8914
C 0.1462 -0.5473 -0.8274
H 3.9195 -0.4424 -1.6521
H -1.6709 -2.5475 -1.4221
C 0.5189 1.0376 1.0793
C 1.0091 0.2399 -0.0495
H -1.5706 0.9416 0.7471
H 1.2880 1.4507 1.7241
H 3.0353 0.8674 0.2560
H -1.9554 -1.1630 -2.5068
O -0.1011 -2.0757 -2.6957
H -0.2931 2.4847 3.1054
C 2.8642 -0.4698 -1.4214
C -1.4870 -2.1447 -2.4193
C 2.3678 0.2675 -0.3473

Rotational constants (GHz): 1.240, 0.302, 0.252